**Enthalpies of isomers, computed (isolated molecules, 298.15 K)**

**C12H10S (±2 kJ/mol)**

isomer,enthalpy above the lowest of these (kJ/mol)
c1ccc2cc3c(cc2c1)CCS3,0.0
C#Cc1cc(S)ccc1C#CCC,355.2

**C15H20BrClN4OS2 (±1.4 kJ/mol)**

isomer,enthalpy above the lowest of these (kJ/mol)
C[C@@H]1N[C@@H](Oc2cnc([C@@H](Cl)Br)c(/N=C\[C@H]3CC[C@@H](N)S3)c2)CS1,0.0
C[C@@H]1N[C@@H](Oc2cnc([C@H](Cl)Br)c(/N=C\[C@@H]3CC[C@H](N)S3)c2)CS1,0.1
C[C@@H]1N[C@@H](Oc2cnc([C@@H](Cl)Br)c(/N=C/[C@H]3CC[C@H](N)S3)c2)CS1,2.5
C[C@@H]1N[C@@H](Oc2cnc([C@@H](Cl)Br)c(/N=C\[C@@H]3CC[C@H](N)S3)c2)CS1,14.2

**C5H14BNO3 (±1.9 kJ/mol)**

isomer,enthalpy above the lowest of these (kJ/mol)
NC[C@@H](CCO)CB(O)O,0.0
NC[C@@H](CCCO)B(O)O,1.2
CN(C)C[C@@H](CO)B(O)O,38.3

**C13H17ClSi (±3 kJ/mol)**

isomer,enthalpy above the lowest of these (kJ/mol)
C[Si](C)(C)/C=C/C=C/c1ccc(Cl)cc1,0.0
C=C(/C=C/c1ccc(Cl)cc1)[Si](C)(C)C,8.9
C[Si](C)(C)C=C=CCc1ccc(Cl)cc1,55.7
C[Si](C)(C)C1=C[C@@H](c2ccc(Cl)cc2)C1,56.8

**C5H8ClNO (±0.8 kJ/mol)**

isomer,enthalpy above the lowest of these (kJ/mol)
CCCC(=O)/N=C\Cl,0.0
CCCC(=O)/N=C/Cl,6.1

**C4H6O3 (±1.4 kJ/mol)**

isomer,enthalpy above the lowest of these (kJ/mol)
CC(=O)CC(=O)O,0.0
C=C(O)CC(=O)O,41.3
O=C(/C=C\O)CO,91.4
O=C[C@@H](O)/C=C\O,143.8